**Reaction enthalpies from bond strengths (computed, gas phase, 298.15 K, bond dissociation enthalpies in kcal/mol, machine-learned potential, ±0.5 kcal/mol)**

Fc1cccc(C=CCS)c1 + water (O) → OC=CCS + fluorobenzene (Fc1ccccc1)
Broken: C-C in Fc1cccc(C=CCS)c1 117.2, O-H in water (O) 118.6
Formed: C-O in OC=CCS 110.4, C-H in fluorobenzene (Fc1ccccc1) 112.9
ΔH = 235.8 - 223.3 = 12.5 kcal/mol